# Reaction enthalpies from bond strengths (calculated, isolated molecules, 298.15 K, bond dissociation enthalpies in kcal/mol, machine-learned potential, ±0.6 kcal/mol)

CC(=O)OC(CN)NC(=O)c1ccccc1 + C → COC(CN)NC(=O)c1ccccc1 + CC=O
Broken: O-C in CC(=O)OC(CN)NC(=O)c1ccccc1 97.7, C-H in C 104.7
Formed: O-C in COC(CN)NC(=O)c1ccccc1 84.3, C-H in CC=O 89.1
ΔH = 202.4 - 173.4 = 29.0 kcal/mol